Computed enthalpies of homolysis (gas phase, 298.15 K, some bonds left out, ±0.5 kcal/mol)

**C#CCCC(C)CN**

{"bond": "C-C", "radicals_formed": "[C]#C + [CH2]CC(C)CN", "enthalpy_of_homolysis_kcal_per_mol": 125.2}
{"bond": "C-C", "radicals_formed": "C#C[CH2] + [CH2]C(C)CN", "enthalpy_of_homolysis_kcal_per_mol": 78.4}
{"bond": "C-C", "radicals_formed": "C#CC[CH2] + C[CH]CN", "enthalpy_of_homolysis_kcal_per_mol": 89.0}
{"bond": "C-C", "radicals_formed": "C#CCC[CH]CN + methyl radical ([CH3])", "enthalpy_of_homolysis_kcal_per_mol": 88.4}
{"bond": "C-C", "radicals_formed": "C#CCC[CH]C + [CH2]N", "enthalpy_of_homolysis_kcal_per_mol": 80.6}
{"bond": "C-N", "radicals_formed": "C#CCCC([CH2])C + amino radical ([NH2])", "enthalpy_of_homolysis_kcal_per_mol": 85.5}
{"bond": "C-H", "radicals_formed": "[C]#CCCC(C)CN + hydrogen atom ([H])", "enthalpy_of_homolysis_kcal_per_mol": 132.6}
{"bond": "C-H", "radicals_formed": "C#C[CH]CC(C)CN + hydrogen atom ([H])", "enthalpy_of_homolysis_kcal_per_mol": 88.1}
{"bond": "C-H", "radicals_formed": "C#CC[CH]C(C)CN + hydrogen atom ([H])", "enthalpy_of_homolysis_kcal_per_mol": 99.7}
{"bond": "C-H", "radicals_formed": "C#CCC[C](C)CN + hydrogen atom ([H])", "enthalpy_of_homolysis_kcal_per_mol": 96.4}
{"bond": "C-H", "radicals_formed": "C#CCCC([CH2])CN + hydrogen atom ([H])", "enthalpy_of_homolysis_kcal_per_mol": 101.5}
{"bond": "C-H", "radicals_formed": "C#CCCC(C)[CH]N + hydrogen atom ([H])", "enthalpy_of_homolysis_kcal_per_mol": 92.5}
{"bond": "N-H", "radicals_formed": "C#CCCC(C)C[NH] + hydrogen atom ([H])", "enthalpy_of_homolysis_kcal_per_mol": 99.3}

**C#CCCC(C)N**

{"bond": "C-C", "radicals_formed": "[C]#C + [CH2]CC(C)N", "enthalpy_of_homolysis_kcal_per_mol": 125.0}
{"bond": "C-C", "radicals_formed": "C#C[CH2] + [CH2]C(C)N", "enthalpy_of_homolysis_kcal_per_mol": 79.5}
{"bond": "C-C", "radicals_formed": "C#CC[CH2] + C[CH]N", "enthalpy_of_homolysis_kcal_per_mol": 83.8}
{"bond": "C-C", "radicals_formed": "C#CCC[CH]N + methyl radical ([CH3])", "enthalpy_of_homolysis_kcal_per_mol": 83.1}
{"bond": "C-N", "radicals_formed": "C#CCC[CH]C + amino radical ([NH2])", "enthalpy_of_homolysis_kcal_per_mol": 86.4}
{"bond": "C-H", "radicals_formed": "[C]#CCCC(C)N + hydrogen atom ([H])", "enthalpy_of_homolysis_kcal_per_mol": 133.0}
{"bond": "C-H", "radicals_formed": "C#C[CH]CC(C)N + hydrogen atom ([H])", "enthalpy_of_homolysis_kcal_per_mol": 88.6}
{"bond": "C-H", "radicals_formed": "C#CC[CH]C(C)N + hydrogen atom ([H])", "enthalpy_of_homolysis_kcal_per_mol": 100.8}
{"bond": "C-H", "radicals_formed": "C#CCC[C](C)N + hydrogen atom ([H])", "enthalpy_of_homolysis_kcal_per_mol": 91.4}
{"bond": "C-H", "radicals_formed": "C#CCCC([CH2])N + hydrogen atom ([H])", "enthalpy_of_homolysis_kcal_per_mol": 102.0}
{"bond": "N-H", "radicals_formed": "C#CCCC(C)[NH] + hydrogen atom ([H])", "enthalpy_of_homolysis_kcal_per_mol": 100.1}

**C#CCCC(C)N(C)C**

{"bond": "C-C", "radicals_formed": "[C]#C + [CH2]CC(C)N(C)C", "enthalpy_of_homolysis_kcal_per_mol": 125.7}
{"bond": "C-C", "radicals_formed": "C#C[CH2] + [CH2]C(C)N(C)C", "enthalpy_of_homolysis_kcal_per_mol": 79.1}
{"bond": "C-C", "radicals_formed": "C#CC[CH2] + C[CH]N(C)C", "enthalpy_of_homolysis_kcal_per_mol": 82.0}
{"bond": "C-C", "radicals_formed": "C#CCC[CH]N(C)C + methyl radical ([CH3])", "enthalpy_of_homolysis_kcal_per_mol": 81.1}
{"bond": "C-N", "radicals_formed": "C#CCC[CH]C + C[N]C", "enthalpy_of_homolysis_kcal_per_mol": 77.9}
{"bond": "C-N", "radicals_formed": "C#CCCC(C)[N]C + methyl radical ([CH3])", "enthalpy_of_homolysis_kcal_per_mol": 76.4}
{"bond": "C-H", "radicals_formed": "[C]#CCCC(C)N(C)C + hydrogen atom ([H])", "enthalpy_of_homolysis_kcal_per_mol": 132.9}
{"bond": "C-H", "radicals_formed": "C#C[CH]CC(C)N(C)C + hydrogen atom ([H])", "enthalpy_of_homolysis_kcal_per_mol": 89.3}
{"bond": "C-H", "radicals_formed": "C#CC[CH]C(C)N(C)C + hydrogen atom ([H])", "enthalpy_of_homolysis_kcal_per_mol": 99.7}
{"bond": "C-H", "radicals_formed": "C#CCC[C](C)N(C)C + hydrogen atom ([H])", "enthalpy_of_homolysis_kcal_per_mol": 91.9}
{"bond": "C-H", "radicals_formed": "C#CCCC([CH2])N(C)C + hydrogen atom ([H])", "enthalpy_of_homolysis_kcal_per_mol": 101.7}
{"bond": "C-H", "radicals_formed": "C#CCCC(C)N([CH2])C + hydrogen atom ([H])", "enthalpy_of_homolysis_kcal_per_mol": 91.6}

**C#CCCC(C)ON=O**

{"bond": "C-C", "radicals_formed": "[C]#C + [CH2]CC(C)ON=O", "enthalpy_of_homolysis_kcal_per_mol": 125.8}
{"bond": "C-C", "radicals_formed": "C#C[CH2] + [CH2]C(C)ON=O", "enthalpy_of_homolysis_kcal_per_mol": 80.3}
{"bond": "C-C", "radicals_formed": "C#CCC[CH]ON=O + methyl radical ([CH3])", "enthalpy_of_homolysis_kcal_per_mol": 89.4}
{"bond": "C-O", "radicals_formed": "C#CCC[CH]C + [O]N=O", "enthalpy_of_homolysis_kcal_per_mol": 62.1}
{"bond": "N-O", "radicals_formed": "C#CCCC(C)[O] + [N]=O", "enthalpy_of_homolysis_kcal_per_mol": 42.4}
{"bond": "C-H", "radicals_formed": "[C]#CCCC(C)ON=O + hydrogen atom ([H])", "enthalpy_of_homolysis_kcal_per_mol": 133.3}
{"bond": "C-H", "radicals_formed": "C#C[CH]CC(C)ON=O + hydrogen atom ([H])", "enthalpy_of_homolysis_kcal_per_mol": 89.9}
{"bond": "C-H", "radicals_formed": "C#CC[CH]C(C)ON=O + hydrogen atom ([H])", "enthalpy_of_homolysis_kcal_per_mol": 101.1}
{"bond": "C-H", "radicals_formed": "C#CCCC([CH2])ON=O + hydrogen atom ([H])", "enthalpy_of_homolysis_kcal_per_mol": 103.0}

**C#CCCC(C)OOC**

{"bond": "C-C", "radicals_formed": "[C]#C + [CH2]CC(C)OOC", "enthalpy_of_homolysis_kcal_per_mol": 126.0}
{"bond": "C-C", "radicals_formed": "C#C[CH2] + [CH2]C(C)OOC", "enthalpy_of_homolysis_kcal_per_mol": 80.6}
{"bond": "C-O", "radicals_formed": "C#CCC[CH]C + CO[O]", "enthalpy_of_homolysis_kcal_per_mol": 71.1}
{"bond": "O-O", "radicals_formed": "C#CCCC(C)[O] + methoxy radical (C[O])", "enthalpy_of_homolysis_kcal_per_mol": 39.5}
{"bond": "C-O", "radicals_formed": "C#CCCC(C)O[O] + methyl radical ([CH3])", "enthalpy_of_homolysis_kcal_per_mol": 66.9}
{"bond": "C-H", "radicals_formed": "[C]#CCCC(C)OOC + hydrogen atom ([H])", "enthalpy_of_homolysis_kcal_per_mol": 133.1}
{"bond": "C-H", "radicals_formed": "C#C[CH]CC(C)OOC + hydrogen atom ([H])", "enthalpy_of_homolysis_kcal_per_mol": 89.9}
{"bond": "C-H", "radicals_formed": "C#CC[CH]C(C)OOC + hydrogen atom ([H])", "enthalpy_of_homolysis_kcal_per_mol": 101.1}
{"bond": "C-H", "radicals_formed": "C#CCCC([CH2])OOC + hydrogen atom ([H])", "enthalpy_of_homolysis_kcal_per_mol": 103.1}

**C#CCCC(C)S**

{"bond": "C-C", "radicals_formed": "[C]#C + [CH2]CC(C)S", "enthalpy_of_homolysis_kcal_per_mol": 125.7}
{"bond": "C-C", "radicals_formed": "C#C[CH2] + [CH2]C(C)S", "enthalpy_of_homolysis_kcal_per_mol": 78.3}
{"bond": "C-C", "radicals_formed": "C#CC[CH2] + C[CH]S", "enthalpy_of_homolysis_kcal_per_mol": 84.9}
{"bond": "C-C", "radicals_formed": "C#CCC[CH]S + methyl radical ([CH3])", "enthalpy_of_homolysis_kcal_per_mol": 84.6}
{"bond": "C-S", "radicals_formed": "C#CCC[CH]C + sulfanyl radical ([SH])", "enthalpy_of_homolysis_kcal_per_mol": 74.6}
{"bond": "C-H", "radicals_formed": "[C]#CCCC(C)S + hydrogen atom ([H])", "enthalpy_of_homolysis_kcal_per_mol": 133.1}
{"bond": "C-H", "radicals_formed": "C#C[CH]CC(C)S + hydrogen atom ([H])", "enthalpy_of_homolysis_kcal_per_mol": 89.8}
{"bond": "C-H", "radicals_formed": "C#CC[CH]C(C)S + hydrogen atom ([H])", "enthalpy_of_homolysis_kcal_per_mol": 99.0}
{"bond": "C-H", "radicals_formed": "C#CCC[C](C)S + hydrogen atom ([H])", "enthalpy_of_homolysis_kcal_per_mol": 93.7}
{"bond": "C-H", "radicals_formed": "C#CCCC([CH2])S + hydrogen atom ([H])", "enthalpy_of_homolysis_kcal_per_mol": 101.4}
{"bond": "S-H", "radicals_formed": "C#CCCC(C)[S] + hydrogen atom ([H])", "enthalpy_of_homolysis_kcal_per_mol": 87.5}

**C#CCCC(C)[N+](=O)[O-]**

{"bond": "C-C", "radicals_formed": "[C]#C + [CH2]CC(C)[N+](=O)[O-]", "enthalpy_of_homolysis_kcal_per_mol": 125.4}
{"bond": "C-C", "radicals_formed": "C#C[CH2] + [CH2]C(C)[N+](=O)[O-]", "enthalpy_of_homolysis_kcal_per_mol": 80.3}
{"bond": "C-C", "radicals_formed": "C#CC[CH2] + C[CH][N+](=O)[O-]", "enthalpy_of_homolysis_kcal_per_mol": 87.9}
{"bond": "C-C", "radicals_formed": "C#CCC[CH][N+](=O)[O-] + methyl radical ([CH3])", "enthalpy_of_homolysis_kcal_per_mol": 88.5}
{"bond": "C-H", "radicals_formed": "[C]#CCCC(C)[N+](=O)[O-] + hydrogen atom ([H])", "enthalpy_of_homolysis_kcal_per_mol": 133.4}
{"bond": "C-H", "radicals_formed": "C#C[CH]CC(C)[N+](=O)[O-] + hydrogen atom ([H])", "enthalpy_of_homolysis_kcal_per_mol": 89.7}
{"bond": "C-H", "radicals_formed": "C#CC[CH]C(C)[N+](=O)[O-] + hydrogen atom ([H])", "enthalpy_of_homolysis_kcal_per_mol": 100.6}
{"bond": "C-H", "radicals_formed": "C#CCC[C](C)[N+](=O)[O-] + hydrogen atom ([H])", "enthalpy_of_homolysis_kcal_per_mol": 94.4}
{"bond": "C-H", "radicals_formed": "C#CCCC([CH2])[N+](=O)[O-] + hydrogen atom ([H])", "enthalpy_of_homolysis_kcal_per_mol": 103.0}
{"bond": "C-N", "radicals_formed": "C#CCC[CH]C + O=[N+][O-]", "enthalpy_of_homolysis_kcal_per_mol": 63.0}

**C=CC(C)CCC#N**

{"bond": "C-C", "radicals_formed": "vinyl radical ([CH]=C) + C[CH]CCC#N", "enthalpy_of_homolysis_kcal_per_mol": 100.1}
{"bond": "C-C", "radicals_formed": "C=C[CH]CCC#N + methyl radical ([CH3])", "enthalpy_of_homolysis_kcal_per_mol": 76.3}
{"bond": "C-C", "radicals_formed": "C=C[CH]C + [CH2]CC#N", "enthalpy_of_homolysis_kcal_per_mol": 76.0}
{"bond": "C-C", "radicals_formed": "[CH2]C(C)C=C + [CH2]C#N", "enthalpy_of_homolysis_kcal_per_mol": 84.7}
{"bond": "C-C", "radicals_formed": "[CH2]CC(C)C=C + [C]#N", "enthalpy_of_homolysis_kcal_per_mol": 122.0}
{"bond": "C-H", "radicals_formed": "[CH]=CC(C)CCC#N + hydrogen atom ([H])", "enthalpy_of_homolysis_kcal_per_mol": 111.4}
{"bond": "C-H", "radicals_formed": "C=[C]C(C)CCC#N + hydrogen atom ([H])", "enthalpy_of_homolysis_kcal_per_mol": 108.0}
{"bond": "C-H", "radicals_formed": "C=C[C](C)CCC#N + hydrogen atom ([H])", "enthalpy_of_homolysis_kcal_per_mol": 84.8}
{"bond": "C-H", "radicals_formed": "[CH2]C(C=C)CCC#N + hydrogen atom ([H])", "enthalpy_of_homolysis_kcal_per_mol": 102.1}
{"bond": "C-H", "radicals_formed": "C=CC(C)[CH]CC#N + hydrogen atom ([H])", "enthalpy_of_homolysis_kcal_per_mol": 100.6}
{"bond": "C-H", "radicals_formed": "C=CC(C)C[CH]C#N + hydrogen atom ([H])", "enthalpy_of_homolysis_kcal_per_mol": 93.8}